Enthalpies of isomers of C8H18NOPS (computed, isolated molecules, 298.15 K, machine-learned potential, ±0.2 kcal/mol)

isomer: ΔH relative to the lowest isomer listed (kcal/mol)
CP(C)[C@@H]1CSCC[C@H](O)[C@H]1N: 0.0
CP(C)[C@@H]1CSCC[C@@H](O)[C@@H]1N: 0.6
CP(C)[C@@H]1CSCC[C@@H](O)[C@H]1N: 0.8
CP(C)[C@@H]1CSCC[C@H](O)[C@@H]1N: 1.0